**Computed isomers (gas phase, 298.15 K, ±0.5 kcal/mol)**

C7H9NO2:

isomer: enthalpy above the lowest of these (kcal/mol)
CC#CC[C@@](O)(C#N)CO: 0.0
C(=C/[C@@H]1CO1)/C=N/[C@@H]1CO1: 35.1

C17H20O2:

O[C@@H](c1cccc2ccccc12)[C@H]1CCCOCC1: 0.0
CCOc1ccc(Cc2ccc(C)cc2)cc1OC: 10.4
OCC[C@@H](OC1CCC1)c1cccc2ccccc12: 16.1
O=C[C@@H](O)C[C@H]1CCC[C@H](C#Cc2ccccc2)C1: 29.4

C8H12FN:

CC(C)c1ccc(CF)[nH]1: 0.0
CC(C)(C)c1ccc(F)[nH]1: 2.1
N#CCC[C@@H](F)C1CCC1: 17.6
N#CC[C@@H](F)CC1CCC1: 19.0
C#C[C@@H]1CC[C@@H](F)[C@H](N)C1: 29.7
NC/C=C/C=C/C=C/CF: 35.3
C=CC(C=C)N/C=C/CF: 45.7
CC#C/C=C/N(C)CCF: 54.8
NCC1(C#CF)CCCC1: 57.1